**Tautomeric equilibria (computed, isolated molecules, 298.15 K, ±0.016 eV)**

tautomer A    tautomer B    ΔH (A to B) (eV)  ΔG (A to B) (eV)
NC(=O)CN=CCO  N=C(O)CN=CCO  0.608             0.619
NC(=O)CN=CCO  NC(O)=CN=CCO  0.774             0.789
NC=NCN        N=CNCN        -0.045            -0.038
NCC=NCC(=O)O  NCC=NC=C(O)O  0.657             0.661